Bond lengths and angles of FC(F)(F)[C@@H]1CSc2ccccc2C1, computed (isolated molecules, atoms numbered as in the SMILES, hydrogens last):

{"bond": "F1-C2", "length_angstrom": 1.339}
{"bond": "C2-F3", "length_angstrom": 1.338}
{"bond": "C2-F4", "length_angstrom": 1.341}
{"bond": "C2-C5", "length_angstrom": 1.512}
{"bond": "C5-C6", "length_angstrom": 1.523}
{"bond": "C6-S7", "length_angstrom": 1.799}
{"bond": "S7-C8", "length_angstrom": 1.762}
{"bond": "C8:C9", "length_angstrom": 1.400}
{"bond": "C9:C10", "length_angstrom": 1.384}
{"bond": "C10:C11", "length_angstrom": 1.392}
{"bond": "C11:C12", "length_angstrom": 1.386}
{"bond": "C12:C13", "length_angstrom": 1.398}
{"bond": "C13-C14", "length_angstrom": 1.510}
{"bond": "C14-C5", "length_angstrom": 1.523}
{"bond": "C13:C8", "length_angstrom": 1.398}
{"bond": "C5-H15", "length_angstrom": 1.092}
{"bond": "C6-H16", "length_angstrom": 1.089}
{"bond": "C6-H17", "length_angstrom": 1.088}
{"bond": "C9-H18", "length_angstrom": 1.082}
{"bond": "C10-H19", "length_angstrom": 1.080}
{"bond": "C11-H20", "length_angstrom": 1.080}
{"bond": "C12-H21", "length_angstrom": 1.083}
{"bond": "C14-H22", "length_angstrom": 1.093}
{"bond": "C14-H23", "length_angstrom": 1.089}

{"angle": "F1-C2-F3", "value_degrees": 107.1}
{"angle": "F1-C2-F4", "value_degrees": 107.0}
{"angle": "F1-C2-C5", "value_degrees": 111.5}
{"angle": "F3-C2-F4", "value_degrees": 107.1}
{"angle": "F3-C2-C5", "value_degrees": 111.7}
{"angle": "F4-C2-C5", "value_degrees": 112.1}
{"angle": "C2-C5-C6", "value_degrees": 110.3}
{"angle": "C2-C5-C14", "value_degrees": 110.3}
{"angle": "C6-C5-C14", "value_degrees": 110.7}
{"angle": "C5-C6-S7", "value_degrees": 110.9}
{"angle": "C6-S7-C8", "value_degrees": 101.2}
{"angle": "S7-C8-C9", "value_degrees": 115.6}
{"angle": "S7-C8-C13", "value_degrees": 124.3}
{"angle": "C9-C8-C13", "value_degrees": 120.1}